# Calculated bond dissociation enthalpies (isolated molecules, 298.15 K, some bonds left out, machine-learned potential, ±2 kJ/mol)

## COC(C)(O)c1cccs1

bond,radicals formed,bond dissociation enthalpy (kJ/mol)
C-H,COC(C)(O)c1cc[c]s1 + [H] (hydrogen atom),492
C-H,COC(C)(O)c1[c]ccs1 + [H] (hydrogen atom),487
C-H,COC(C)(O)c1c[c]cs1 + [H] (hydrogen atom),483
O-H,COC(C)([O])c1cccs1 + [H] (hydrogen atom),449
C-C,CO[C](C)O + [c]1cccs1,439
C-H,[CH2]C(O)(OC)c1cccs1 + [H] (hydrogen atom),432
C-H,[CH2]OC(C)(O)c1cccs1 + [H] (hydrogen atom),407
C-O,CO[C](C)c1cccs1 + [OH] (hydroxyl radical),365
C-O,[CH3] (methyl radical) + CC([O])(O)c1cccs1,353
C-C,CO[C](O)c1cccs1 + [CH3] (methyl radical),332
C-O,C[O] (methoxy radical) + C[C](O)c1cccs1,319

## COC(O)(C#N)CO

bond,radicals formed,bond dissociation enthalpy (kJ/mol)
C-C,CO[C](O)CO + [C]#N,476
O-H,COC([O])(C#N)CO + [H] (hydrogen atom),466
O-H,COC(O)(C#N)C[O] + [H] (hydrogen atom),451
C-H,[CH2]OC(O)(C#N)CO + [H] (hydrogen atom),415
C-O,[CH2]C(O)(C#N)OC + [OH] (hydroxyl radical),413
C-H,COC(O)(C#N)[CH]O + [H] (hydrogen atom),412
C-O,CO[C](C#N)CO + [OH] (hydroxyl radical),378
C-O,[CH3] (methyl radical) + N#CC([O])(O)CO,376
C-O,C[O] (methoxy radical) + N#C[C](O)CO,342
C-C,CO[C](O)C#N + [CH2]O,339

## COC(O)(C#N)COC(F)(F)F

bond,radicals formed,bond dissociation enthalpy (kJ/mol)
C-F,COC(O)(C#N)CO[C](F)F + [F] (fluorine atom),534
O-H,COC([O])(C#N)COC(F)(F)F + [H] (hydrogen atom),470
C-C,CO[C](O)COC(F)(F)F + [C]#N,459
C-O,COC(O)(C#N)C[O] + F[C](F)F,427
C-H,COC(O)(C#N)[CH]OC(F)(F)F + [H] (hydrogen atom),426
C-H,[CH2]OC(O)(C#N)COC(F)(F)F + [H] (hydrogen atom),423
C-O,[CH2]C(O)(C#N)OC + [O]C(F)(F)F,409
C-O,[CH3] (methyl radical) + N#CC([O])(O)COC(F)(F)F,382
C-O,CO[C](C#N)COC(F)(F)F + [OH] (hydroxyl radical),365
C-O,C[O] (methoxy radical) + N#C[C](O)COC(F)(F)F,334
C-C,CO[C](O)C#N + [CH2]OC(F)(F)F,332

## COC(O)(C=O)CF

bond,radicals formed,bond dissociation enthalpy (kJ/mol)
C-F,[CH2]C(O)(C=O)OC + [F] (fluorine atom),468
C-H,COC(O)([CH]F)C=O + [H] (hydrogen atom),417
C-H,[CH2]OC(O)(C=O)CF + [H] (hydrogen atom),408
C-H,COC(O)([C]=O)CF + [H] (hydrogen atom),384
C-O,CO[C](C=O)CF + [OH] (hydroxyl radical),362
C-O,[CH3] (methyl radical) + [O]C(O)(C=O)CF,343
C-C,CO[C](O)CF + [CH]=O (formyl radical),328
C-O,C[O] (methoxy radical) + O=C[C](O)CF,301
C-C,CO[C](O)C=O + [CH2]F,288

## COC(O)(C=O)C[Si](C)(C)C

bond,radicals formed,bond dissociation enthalpy (kJ/mol)
C-H,[CH2][Si](C)(C)CC(O)(C=O)OC + [H] (hydrogen atom),423
C-H,COC(O)([CH][Si](C)(C)C)C=O + [H] (hydrogen atom),408
C-H,[CH2]OC(O)(C=O)C[Si](C)(C)C + [H] (hydrogen atom),405
C-Si,[CH2]C(O)(C=O)OC + C[Si](C)C,389
C-Si,COC(O)(C=O)C[Si](C)C + [CH3] (methyl radical),388
C-H,COC(O)([C]=O)C[Si](C)(C)C + [H] (hydrogen atom),383
C-O,CO[C](C=O)C[Si](C)(C)C + [OH] (hydroxyl radical),350
C-O,[CH3] (methyl radical) + C[Si](C)(C)CC([O])(O)C=O,335
C-C,CO[C](O)C[Si](C)(C)C + [CH]=O (formyl radical),333
C-O,C[O] (methoxy radical) + C[Si](C)(C)C[C](O)C=O,283
C-C,CO[C](O)C=O + [CH2][Si](C)(C)C,283

## COC(O)(CBr)c1ccc(Cl)cc1

bond,radicals formed,bond dissociation enthalpy (kJ/mol)
C-H,COC(O)(CBr)c1c[c]c(Cl)cc1 + [H] (hydrogen atom),479
C-H,COC(O)(CBr)c1[c]cc(Cl)cc1 + [H] (hydrogen atom),477
O-H,COC([O])(CBr)c1ccc(Cl)cc1 + [H] (hydrogen atom),462
C-H,COC(O)([CH]Br)c1ccc(Cl)cc1 + [H] (hydrogen atom),425
C-H,[CH2]OC(O)(CBr)c1ccc(Cl)cc1 + [H] (hydrogen atom),409
C-Cl,COC(O)(CBr)c1cc[c]cc1 + [Cl] (chlorine atom),406
C-O,CO[C](CBr)c1ccc(Cl)cc1 + [OH] (hydroxyl radical),367
C-O,[CH3] (methyl radical) + [O]C(O)(CBr)c1ccc(Cl)cc1,365
C-C,CO[C](O)c1ccc(Cl)cc1 + [CH2]Br,335
C-O,C[O] (methoxy radical) + O[C](CBr)c1ccc(Cl)cc1,325
C-Br,[CH2]C(O)(OC)c1ccc(Cl)cc1 + [Br] (bromine atom),304